Calculated bond lengths and angles (isolated molecules, atoms numbered as in the SMILES, hydrogens last)

C#CC[C@H]([C@@H](O)Oc1nnsn1)[Si@](C)(CF)[C@H](NO)B(O)O:

bond,length (Å)
C1#C2,1.206
C2-C3,1.460
C3-C4,1.542
C4-C5,1.510
C5-O6,1.386
C5-O7,1.458
O7-C8,1.322
C8:N9,1.373
N9:N10,1.299
N10:S11,1.643
S11:N12,1.613
C4-Si13,1.905
Si13-C14,1.863
Si13-C15,1.892
C15-F16,1.411
Si13-C17,1.892
C17-N18,1.469
N18-O19,1.449
C17-B20,1.582
B20-O21,1.368
B20-O22,1.359
N12:C8,1.318

angle,value (degrees)
C1-C2-C3,179.7
C2-C3-C4,112.8
C3-C4-C5,110.0
C3-C4-Si13,115.6
C5-C4-Si13,110.8
C4-C5-O6,109.5
C4-C5-O7,106.8
O6-C5-O7,110.8
C5-O7-C8,115.6
O7-C8-N9,121.5
O7-C8-N12,121.0
N9-C8-N12,117.5
C8-N9-N10,111.0
N9-N10-S11,108.8

COCSc1cc(O)nnn1:

bond,length (Å)
C1-O2,1.418
O2-C3,1.386
C3-S4,1.831
S4-C5,1.750
C5:C6,1.385
C6:C7,1.379
C7-O8,1.335
C7:N9,1.335
N9:N10,1.316
N10:N11,1.316
N11:C5,1.345

angle,value (degrees)
C1-O2-C3,113.5
O2-C3-S4,114.1
C3-S4-C5,103.7
S4-C5-C6,118.5
S4-C5-N11,119.6
C6-C5-N11,121.9
C5-C6-C7,114.3
C6-C7-O8,120.5
C6-C7-N9,122.9
O8-C7-N9,116.6
C7-N9-N10,119.4
N9-N10-N11,121.8
N10-N11-C5,119.8

O[C@H](NC[C@H]1CCO[C@H]2[C@@H]3CCC[C@@H]3N[C@@H]12)c1ccccn1:

bond,length (Å)
O1-C2,1.416
C2-N3,1.444
N3-C4,1.455
C4-C5,1.527
C5-C6,1.529
C6-C7,1.516
C7-O8,1.419
O8-C9,1.419
C9-C10,1.519
C10-C11,1.534
C11-C12,1.528
C12-C13,1.526
C13-C14,1.535
C14-N15,1.476
N15-C16,1.476
C2-C17,1.516
C17:C18,1.395
C18:C19,1.384
C19:C20,1.391
C20:C21,1.386
C21:N22,1.338
C16-C5,1.526
N22:C17,1.330
C16-C9,1.534
C14-C10,1.563

angle,value (degrees)
O1-C2-N3,115.7
O1-C2-C17,106.3
N3-C2-C17,110.0
C2-N3-C4,117.4
N3-C4-C5,114.7
C4-C5-C6,110.3
C4-C5-C16,113.8
C6-C5-C16,110.3
C5-C6-C7,110.8
C6-C7-O8,110.9
C7-O8-C9,111.4
O8-C9-C10,107.8
O8-C9-C16,110.7
C10-C9-C16,103.0

O[C@H](NC[C@@H]1CCO[C@H]2[C@@H]3CCC[C@H]3N[C@H]12)c1ccccn1:

bond,length (Å)
O1-C2,1.404
C2-N3,1.449
N3-C4,1.463
C4-C5,1.523
C5-C6,1.546
C6-C7,1.525
C7-O8,1.433
O8-C9,1.412
C9-C10,1.506
C10-C11,1.516
C11-C12,1.564
C12-C13,1.558
C13-C14,1.517
C14-N15,1.460
N15-C16,1.479
C2-C17,1.521
C17:C18,1.393
C18:C19,1.385
C19:C20,1.392
C20:C21,1.386
C21:N22,1.338
C16-C5,1.533
N22:C17,1.331
C16-C9,1.538
C14-C10,1.521

angle,value (degrees)
O1-C2-N3,114.0
O1-C2-C17,110.5
N3-C2-C17,109.1
C2-N3-C4,114.1
N3-C4-C5,111.5
C4-C5-C6,109.5
C4-C5-C16,114.3
C6-C5-C16,106.3
C5-C6-C7,113.2
C6-C7-O8,113.0
C7-O8-C9,111.9
O8-C9-C10,117.5
O8-C9-C16,110.7
C10-C9-C16,100.1

CCc1cc(C(N)=O)nn1C(N)=O:

bond,length (Å)
C1-C2,1.521
C2-C3,1.493
C3:C4,1.372
C4:C5,1.409
C5-C6,1.486
C6-N7,1.353
C6=O8,1.216
C5:N9,1.323
N9:N10,1.356
N10-C11,1.421
C11-N12,1.345
C11=O13,1.208
N10:C3,1.378

angle,value (degrees)
C1-C2-C3,111.7
C2-C3-C4,129.9
C2-C3-N10,124.5
C4-C3-N10,105.5
C3-C4-C5,105.5
C4-C5-C6,126.3
C4-C5-N9,111.9
C6-C5-N9,121.8
C5-C6-N7,114.9
C5-C6-O8,121.1
N7-C6-O8,124.0
C5-N9-N10,104.5
N9-N10-C11,120.1
N9-N10-C3,112.5

C[P@](CC(C)(C)C)N(Cc1ccccn1)c1ccnnc1:

bond,length (Å)
C1-P2,1.832
P2-C3,1.843
C3-C4,1.538
C4-C5,1.528
C4-C6,1.527
C4-C7,1.528
P2-N8,1.732
N8-C9,1.453
C9-C10,1.513
C10:C11,1.391
C11:C12,1.388
C12:C13,1.388
C13:C14,1.389
C14:N15,1.335
N8-C16,1.390
C16:C17,1.389
C17:C18,1.392
C18:N19,1.327
N19:N20,1.337
N20:C21,1.324
N15:C10,1.336
C21:C16,1.413

angle,value (degrees)
C1-P2-C3,97.9
C1-P2-N8,100.7
C3-P2-N8,103.7
P2-C3-C4,117.2
C3-C4-C5,107.7
C3-C4-C6,110.6
C3-C4-C7,111.0
C5-C4-C6,109.1
C5-C4-C7,108.9
C6-C4-C7,109.5
P2-N8-C9,121.9
P2-N8-C16,120.8
C9-N8-C16,116.4
N8-C9-C10,114.3